**Calculated reaction enthalpies from bond strengths (gas phase, 298.15 K, bond dissociation enthalpies in kJ/mol, from a machine-learned potential, ±2 kJ/mol)**

C#Cc1cccnc1B(O)O + Cl (hydrogen chloride) → C#Cc1c(Cl)ccnc1B(O)O + [H][H] (hydrogen)
Broken: C-H in C#Cc1cccnc1B(O)O 477.5, Cl-H in Cl (hydrogen chloride) 431.1
Formed: C-Cl in C#Cc1c(Cl)ccnc1B(O)O 402.0, H-H in [H][H] (hydrogen) 435.4
ΔH = 908.6 - 837.4 = 71.2 kJ/mol

C#Cc1cccnc1C#N + C (methane) → C#CC (propyne) + N#Cc1ccccn1 (2-cyanopyridine)
Broken: C-C in C#Cc1cccnc1C#N 585.6, C-H in C (methane) 438.0
Formed: C-C in C#CC (propyne) 528.0, C-H in N#Cc1ccccn1 (2-cyanopyridine) 479.4
ΔH = 1023.6 - 1007.4 = 16.2 kJ/mol

C#Cc1cccnc1Cc1ccccc1 + CCl (chloromethane) → C#Cc1cccnc1C + ClCc1ccccc1 (chloromethylbenzene)
Broken: C-C in C#Cc1cccnc1Cc1ccccc1 372.3, C-Cl in CCl (chloromethane) 349.7
Formed: C-C in C#Cc1cccnc1C 424.5, C-Cl in ClCc1ccccc1 (chloromethylbenzene) 299.6
ΔH = 722.0 - 724.1 = -2.1 kJ/mol